# Isomers, computed (gas phase, 298.15 K)

## C8H15NOS (±0.9 kJ/mol)

isomer: relative enthalpy (kJ/mol)
CN(/C=C/[S@](C)=O)CC1CC1: 0
CN(/C=C\[S@](C)=O)CC1CC1: 19

## C18H21BN2O3 (±4 kJ/mol)

O=C(Nc1ccc2ccccc2c1)[C@]1(B(O)O)CC[C@@H]2NCC[C@@H]21: 0
C=C[C@]1(B(O)O)CNCC[C@H]1CC(=O)c1ccnc2ccccc12: 161

## C14H25NO3S (±1.2 kJ/mol)

N[C@]12CCCC[C@H]1[C@](O)(S(=O)(=O)C1CCCCC1)C2: 0
N[C@]12CCCC[C@H]1[C@@](O)(S(=O)(=O)C1CCCCC1)C2: 20
N[C@]12CCCC[C@@H]1[C@@](O)(S(=O)(=O)C1CCCCC1)C2: 37
N[C@]12CCCC[C@@H]1[C@](O)(S(=O)(=O)C1CCCCC1)C2: 61

## C15H25N5OS (±1.3 kJ/mol)

N#C[C@H]1[C@H](NCNC(=O)[C@@H]2CCCN2)N[C@H]2SCCCC[C@@H]12: 0
N#C[C@H]1[C@@H](NCNC(=O)[C@H]2CCCN2)N[C@@H]2SCCCC[C@H]12: 4
N#C[C@H]1[C@@H](NCNC(=O)[C@H]2CCCN2)N[C@H]2SCCCC[C@H]12: 8
N#C[C@H]1[C@@H](NCNC(=O)[C@@H]2CCCN2)N[C@H]2SCCCC[C@@H]12: 14